Computed conformers (gas phase, atoms numbered as in the SMILES, hydrogens last, machine-learned potential, ±0.4 kJ/mol):

**CN[C@@H]1CO[C@@]2(CN)C[C@@]3(C)SCCCC[C@]23[C@H](O)C1**

conformer	shape	relative energy (kJ/mol)
1	C1-N2-C3-C4 -166°; O5-C6-C7-N8 63°; C6-C7-N8-H30 66°; C17-C18-O19-H46 -99°; hydrogen bond O19-H···N2 1.86 Å	0.00
2	C1-N2-C3-C4 -81°; O5-C6-C7-N8 55°; C6-C7-N8-H30 70°; C17-C18-O19-H46 71°	0.90
3	C1-N2-C3-C4 -151°; O5-C6-C7-N8 68°; C6-C7-N8-H30 -66°; C17-C18-O19-H46 -56°; hydrogen bond N2-H···O19 2.15 Å; hydrogen bond O19-H···O5 1.98 Å	1.66
4	C1-N2-C3-C4 -64°; O5-C6-C7-N8 61°; C6-C7-N8-H30 -175°; C17-C18-O19-H46 -110°; hydrogen bond O19-H···N2 1.89 Å	2.71
5	C1-N2-C3-C4 -53°; O5-C6-C7-N8 64°; C6-C7-N8-H30 66°; C17-C18-O19-H46 -57°; hydrogen bond N2-H···O19 2.15 Å; hydrogen bond O19-H···O5 1.96 Å	11.38

**CN[C@@H]1CO[C@@]2(CN)C[C@]3(C)SCCCC[C@@]23[C@H](O)C1**

conformer	shape	relative energy (kJ/mol)
1	C1-N2-C3-C4 -79°; O5-C6-C7-N8 60°; C6-C7-N8-H30 -59°; C17-C18-O19-H46 47°	0.00
2	C1-N2-C3-C4 -153°; O5-C6-C7-N8 56°; C6-C7-N8-H30 -46°; C17-C18-O19-H46 48°	4.15
3	C1-N2-C3-C4 83°; O5-C6-C7-N8 61°; C6-C7-N8-H30 -177°; C17-C18-O19-H46 49°	5.72
4	C1-N2-C3-C4 -152°; O5-C6-C7-N8 50°; C6-C7-N8-H30 46°; C17-C18-O19-H46 46°	9.79
5	C1-N2-C3-C4 -154°; O5-C6-C7-N8 174°; C6-C7-N8-H30 65°; C17-C18-O19-H46 42°; hydrogen bond N8-H···O19 2.03 Å	13.88

**CN[C@@H]1CO[C@@]2(CN)C[C@]3(C)SCCCC[C@]23[C@@H](O)C1**

conformer	shape	relative energy (kJ/mol)
1	C1-N2-C3-C4 -71°; O5-C6-C7-N8 54°; C6-C7-N8-H30 -45°; C17-C18-O19-H46 61°; hydrogen bond O19-H···O5 1.97 Å	0.00
2	C1-N2-C3-C4 -70°; O5-C6-C7-N8 42°; C6-C7-N8-H30 39°; C17-C18-O19-H46 61°; hydrogen bond O19-H···O5 1.94 Å	8.34
3	C1-N2-C3-C4 53°; O5-C6-C7-N8 53°; C6-C7-N8-H30 72°; C17-C18-O19-H46 59°; hydrogen bond O19-H···O5 1.96 Å	14.99
4	C1-N2-C3-C4 -174°; O5-C6-C7-N8 -60°; C6-C7-N8-H30 -57°; C17-C18-O19-H46 61°; hydrogen bond O19-H···O5 1.99 Å	16.33
5	C1-N2-C3-C4 52°; O5-C6-C7-N8 -68°; C6-C7-N8-H30 155°; C17-C18-O19-H46 61°; hydrogen bond O19-H···O5 1.95 Å	18.24

**CN[C@@H]1CO[C@]2(CN)C[C@@]3(C)SCCCC[C@]23[C@@H](O)C1**

conformer	shape	relative energy (kJ/mol)
1	C1-N2-C3-C4 -167°; O5-C6-C7-N8 -48°; C6-C7-N8-H30 46°; C17-C18-O19-H46 -53°	0.00
2	C1-N2-C3-C4 -86°; O5-C6-C7-N8 -49°; C6-C7-N8-H30 -69°; C17-C18-O19-H46 -46°	0.93
3	C1-N2-C3-C4 -75°; O5-C6-C7-N8 -48°; C6-C7-N8-H30 46°; C17-C18-O19-H46 -54°	1.61
4	C1-N2-C3-C4 -168°; O5-C6-C7-N8 -53°; C6-C7-N8-H30 179°; C17-C18-O19-H46 -46°	2.95

**CP(C)[C@@]1([N+](=O)[O-])C[C@@H](Oc2cc3c([nH]2)C[C@@H](N)C3)NCN1**

conformer	shape	relative energy (kJ/mol)
1	C1-P2-C4-N5 -37°; P2-C4-N5-O6 84°; C8-C9-O10-C11 71°; C9-O10-C11-C12 -98°; C16-C17-N18-H37 58°	0.00
2	C1-P2-C4-N5 -36°; P2-C4-N5-O6 -85°; C8-C9-O10-C11 -77°; C9-O10-C11-C12 -2°; C16-C17-N18-H37 68°	3.76
3	C1-P2-C4-N5 77°; P2-C4-N5-O6 75°; C8-C9-O10-C11 -163°; C9-O10-C11-C12 122°; C16-C17-N18-H37 -65°	4.10
4	C1-P2-C4-N5 -67°; P2-C4-N5-O6 -96°; C8-C9-O10-C11 45°; C9-O10-C11-C12 -122°; C16-C17-N18-H37 68°; P2 on C4 equatorial; N5 on C4 axial; O10 on C9 equatorial	6.69
5	C1-P2-C4-N5 179°; P2-C4-N5-O6 -91°; C8-C9-O10-C11 -172°; C9-O10-C11-C12 15°; C16-C17-N18-H37 -61°; P2 on C4 equatorial; N5 on C4 axial; O10 on C9 equatorial	10.39

**CP(C)[C@@]1([N+](=O)[O-])C[C@@H](Oc2cc3c([nH]2)C[C@H](N)C3)NCN1**

conformer	shape	relative energy (kJ/mol)
1	C1-P2-C4-N5 -36°; P2-C4-N5-O6 -85°; C8-C9-O10-C11 -169°; C9-O10-C11-C12 5°; C16-C17-N18-H37 60°	0.00
2	C1-P2-C4-N5 -159°; P2-C4-N5-O6 98°; C8-C9-O10-C11 -161°; C9-O10-C11-C12 -19°; C16-C17-N18-H37 -62°; P2 on C4 equatorial; N5 on C4 axial; O10 on C9 equatorial	2.78
3	C1-P2-C4-N5 78°; P2-C4-N5-O6 -92°; C8-C9-O10-C11 -162°; C9-O10-C11-C12 -15°; C16-C17-N18-H37 57°; P2 on C4 equatorial; N5 on C4 axial; O10 on C9 equatorial	4.54
4	C1-P2-C4-N5 -35°; P2-C4-N5-O6 90°; C8-C9-O10-C11 -75°; C9-O10-C11-C12 -2°; C16-C17-N18-H37 -68°	5.64
5	C1-P2-C4-N5 36°; P2-C4-N5-O6 81°; C8-C9-O10-C11 -168°; C9-O10-C11-C12 9°; C16-C17-N18-H37 64°; P2 on C4 equatorial; N5 on C4 axial; O10 on C9 equatorial	13.49